## Effects of one substituent, calculated (gas phase, 298.15 K, ±0.5 kcal/mol)

### Bond dissociation enthalpy

substituent,molecule,product,bond dissociation enthalpy (kcal/mol)
vinyl,C=CC1C=N1,C=C[C]1C=N1 + [H],93.8
4-methoxyphenyl,COc1ccc(C2C=N2)cc1,COc1ccc([C]2C=N2)cc1 + [H],96.4
acetyl,CC(=O)C1C=N1,CC(=O)[C]1C=N1 + [H],100.2
2-hydroxyethyl,OCCC1C=N1,OCC[C]1C=N1 + [H],101.9
hydroxy,OC1C=N1,O[C]1C=N1 + [H],103.4
chloro,ClC1C=N1,Cl[C]1C=N1 + [H],103.5
cyanomethyl,N#CCC1C=N1,N#CC[C]1C=N1 + [H],103.5
methylsulfonyl,CS(=O)(=O)C1C=N1,CS(=O)(=O)[C]1C=N1 + [H],104.5

substituent,molecule,product,bond dissociation enthalpy (kcal/mol)
dimethylamino,CN(C)c1cnc(Cl)nc1,CN(C)c1[c]nc(Cl)nc1 + [H],105.0
acetamido,CC(=O)Nc1cnc(Cl)nc1,CC(=O)Nc1[c]nc(Cl)nc1 + [H],106.1
cyclopropyl,Clc1ncc(C2CC2)cn1,Clc1n[c]c(C2CC2)cn1 + [H],106.2
hydroxymethyl,OCc1cnc(Cl)nc1,OCc1[c]nc(Cl)nc1 + [H],106.8
ethyl,CCc1cnc(Cl)nc1,CCc1[c]nc(Cl)nc1 + [H],106.9
benzyl,Clc1ncc(Cc2ccccc2)cn1,Clc1n[c]c(Cc2ccccc2)cn1 + [H],107.4
H,Clc1ncccn1,Clc1n[c]ccn1 + [H],107.5
formyl,O=Cc1cnc(Cl)nc1,O=Cc1[c]nc(Cl)nc1 + [H],109.4

### Hydrogenation of the C#C bond to C=C with [H][H]

substituent,molecule,product,reaction enthalpy (kcal/mol)
bromo,NC(=O)CC#CCBr,NC(=O)CC=CCBr,-41.3
acetamido,CC(=O)NCC#CCC(N)=O,CC(=O)NCC=CCC(N)=O,-41.1
methylsulfonyl,CS(=O)(=O)CC#CCC(N)=O,CS(=O)(=O)CC=CCC(N)=O,-40.8
carbamoyl,NC(=O)CC#CCC(N)=O,NC(=O)CC=CCC(N)=O,-39.7
methoxycarbonyl,COC(=O)CC#CCC(N)=O,COC(=O)CC=CCC(N)=O,-39.5
phenyl,NC(=O)CC#CCc1ccccc1,NC(=O)CC=CCc1ccccc1,-39.2
cyclopropyl,NC(=O)CC#CCC1CC1,NC(=O)CC=CCC1CC1,-38.4
ethyl,CCCC#CCC(N)=O,CCCC=CCC(N)=O,-38.1